**Electron affinities of radicals (computed, isolated molecules, 298.15 K, ±0.5 kcal/mol)**

radical: anion, electron affinity (kcal/mol)
- N#C[CH]C=C(O)CCC#N: N#C[CH-]C=C(O)CCC#N, 44.0
- N#C[CH]CC(O)=CCC#N: N#C[CH-]CC(O)=CCC#N, 58.2
- N#CCC=C([O])CCC#N: N#CCC=C([O-])CCC#N, 66.5